# Calculated geometry (gas phase, Å, at the energy minimum)

32
C12H17FOSi
C -1.428 -1.193 -4.058
C -0.621 -0.325 -3.326
C 0.263 0.544 -1.114
H 1.287 0.815 4.632
H -2.816 -2.938 -1.504
H -1.099 2.181 1.623
O 1.025 1.355 -2.002
C -2.196 -2.203 -1.997
Si 0.850 0.639 2.199
H -0.410 -1.474 2.502
H 3.321 0.613 2.308
H 1.474 2.014 -1.468
H 0.940 -0.065 -0.507
C -2.198 -2.114 -3.378
H -0.006 0.401 -3.835
C 2.584 1.055 1.634
H 2.795 0.685 0.630
C 0.605 -1.215 2.195
H -1.459 -1.161 -5.137
H 2.741 2.135 1.634
H 0.767 2.366 3.974
H -1.382 -1.376 -0.200
H -1.338 1.981 -0.729
C -1.389 -1.329 -1.281
H 1.296 -1.688 2.895
C 0.598 1.289 3.931
F -2.978 -2.956 -4.079
H 0.778 -1.653 1.211
C -0.574 1.405 -0.212
C -0.596 -0.386 -1.937
H -0.417 1.096 4.280
C -0.416 1.502 1.116

Structure: C[Si](C)(C)/C=C\[C@H](O)c1ccc(F)cc1

28
C11H15NS
C -2.144 1.293 -1.335
H 2.464 0.463 0.598
C 0.724 -0.830 2.094
C -0.612 0.202 0.252
C -1.437 -0.426 -3.382
C 0.180 -0.777 0.703
H 0.463 -1.603 0.061
C -2.385 0.565 -3.618
C -2.740 1.430 -2.588
C 2.643 -1.253 3.444
N 2.174 -0.962 2.103
H 3.726 -1.372 3.434
H -4.278 2.406 -4.040
S -3.922 2.724 -2.792
H 2.198 -2.181 3.798
C -1.196 0.299 -1.091
H 2.393 -0.452 4.158
H 0.317 -1.707 2.603
H -1.160 -1.095 -4.185
H -0.870 1.008 0.933
H 3.887 0.109 1.586
H -0.101 -1.331 -1.982
H -2.425 1.964 -0.532
C 2.807 0.248 1.608
C -0.843 -0.562 -2.137
H -2.838 0.661 -4.595
H 0.394 0.059 2.659
H 2.582 1.120 2.242

Structure: CN(C)C/C=C/c1cccc(S)c1